## Computed bonds broken and formed (gas phase, 298.15 K, bond dissociation enthalpies in kJ/mol, ±2 kJ/mol)

CCC(O)C(=O)OC + chloromethane (CCl) → methane (C) + CCC(O)C(=O)OCCl; broken H-C in CCC(O)C(=O)OC 418.0, C-Cl in chloromethane (CCl) 349.7; formed H-C in methane (C) 438.0, C-Cl in CCC(O)C(=O)OCCl 345.9; ΔH 767.7 - 783.9 = -16.2 kJ/mol

C#Cc1ccoc1Br + hydrogen chloride (Cl) → C#Cc1ccoc1Cl + hydrogen bromide (Br); broken C-Br in C#Cc1ccoc1Br 363.1, Cl-H in hydrogen chloride (Cl) 431.1; formed C-Cl in C#Cc1ccoc1Cl 426.1, Br-H in hydrogen bromide (Br) 364.7; ΔH 794.2 - 790.8 = 3.4 kJ/mol

CC(C)C1CCSC1 + chlorine (ClCl) → CC(C)C1CSCC1Cl + hydrogen chloride (Cl); broken C-H in CC(C)C1CCSC1 412.6, Cl-Cl in chlorine (ClCl) 242.0; formed C-Cl in CC(C)C1CSCC1Cl 352.5, H-Cl in hydrogen chloride (Cl) 431.1; ΔH 654.6 - 783.6 = -129.0 kJ/mol